## Electron affinities of radicals, calculated (isolated molecules, 298.15 K, ±0.019 eV)

radical: anion, electron affinity (eV)
N#C[CH]CO: N#C[CH-]CO, 1.944
N#CCC[O]: N#CCC[O-], 2.518
[S]c1cc(Cl)ccc1Cl: [S-]c1cc(Cl)ccc1Cl, 2.879
[CH2]C(=O)OC1C=CNC=C1: [CH2-]C(=O)OC1C=CNC=C1, 1.619